**Deprotonation enthalpies, calculated (isolated molecules, 298.15 K, machine-learned potential, ±0.5 kcal/mol)**

COC(NC(=O)c1ccccc1)C(N)=O

{"ion_formed": "COC([N-]C(=O)c1ccccc1)C(N)=O", "atom": "N", "deprotonation_enthalpy_kcal_per_mol": 341.7}
{"ion_formed": "COC(NC(=O)c1ccccc1)C([NH-])=O", "atom": "N", "deprotonation_enthalpy_kcal_per_mol": 350.4}
{"ion_formed": "CO[C-](NC(=O)c1ccccc1)C(N)=O", "atom": "C", "deprotonation_enthalpy_kcal_per_mol": 370.8}

CCCC#N

{"ion_formed": "CC[CH-]C#N", "atom": "C", "deprotonation_enthalpy_kcal_per_mol": 375.8}

N#CCCS(N)(=O)=O

{"ion_formed": "N#CCCS([NH-])(=O)=O", "atom": "N", "deprotonation_enthalpy_kcal_per_mol": 333.7}
{"ion_formed": "N#C[CH-]CS(N)(=O)=O", "atom": "C", "deprotonation_enthalpy_kcal_per_mol": 349.4}
{"ion_formed": "N#CC[CH-]S(N)(=O)=O", "atom": "C", "deprotonation_enthalpy_kcal_per_mol": 356.4}

C#Cc1csc(F)n1

{"ion_formed": "[C-]#Cc1csc(F)n1", "atom": "C", "deprotonation_enthalpy_kcal_per_mol": 365.5}